Computed enthalpies of isomers (gas phase, 298.15 K)

C13H13ClO3 (±3 kJ/mol):

isomer,enthalpy above the lowest of these (kJ/mol)
CC(=O)C[C@H]1COC(=O)[C@@H]1c1ccc(Cl)cc1,0
C=C[C@H](OC(=O)C[C@H]1CO1)c1ccc(Cl)cc1,191

C14H25O2PS (±1.2 kJ/mol):

isomer,enthalpy above the lowest of these (kJ/mol)
CP(C)CC(=O)CC(C)(C)[C@H]1C[C@H](C=O)CCS1,0
CP(C)CC(=O)CC(C)(C)[C@H]1C[C@@H](C=O)CCS1,0

C11H18N4O2S2 (±3 kJ/mol):

isomer,enthalpy above the lowest of these (kJ/mol)
O=S(=O)(N[C@H]1CC[C@@H](S)C1)[C@@H]1CCCc2n[nH]nc21,40
C[C@]1(Sc2ncc(C(N)N)c(CO)n2)CSC[C@@H]1O,0

C9H13ClF5NO (±1.1 kJ/mol):

isomer,enthalpy above the lowest of these (kJ/mol)
C[C@H]1[C@H](CN)C[C@](OC(F)(F)F)(C(F)F)[C@H]1Cl,9
C[C@H]1[C@H](CN)C[C@@](OC(F)(F)F)(C(F)F)[C@@H]1Cl,0
C[C@H]1[C@H](CN)C[C@](OC(F)(F)F)(C(F)F)[C@@H]1Cl,1
C[C@H]1[C@@H](CN)C[C@](OC(F)(F)F)(C(F)F)[C@H]1Cl,17

C7H12BrNO (±0.8 kJ/mol):

isomer,enthalpy above the lowest of these (kJ/mol)
NC[C@H]1C[C@@H](Br)CCC1=O,4
NC[C@H]1C[C@H](Br)CCC1=O,0

C9H10F2O (±0.9 kJ/mol):

isomer,enthalpy above the lowest of these (kJ/mol)
C#CC[C@H]1CC[C@@H](C(F)F)C1=O,2
C#CC[C@H]1CC[C@H](C(F)F)C1=O,0

C6H6F3N (±1.9 kJ/mol):

isomer,enthalpy above the lowest of these (kJ/mol)
C=C[C@H](C#N)CC(F)(F)F,71
C#CC/N=C/CC(F)(F)F,221
C=C/C=C/C=N/C(F)(F)F,120
N#CC/C=C/CC(F)(F)F,56
Cc1ccc(C(F)(F)F)[nH]1,0
N#CCC/C=C/C(F)(F)F,66
FCc1ccc(C(F)F)[nH]1,61
C#CC/C=N/CC(F)(F)F,217
C=CC[C@H](C#N)C(F)(F)F,80
CC#C[C@H]1N[C@@H]1C(F)(F)F,250
C#CCC/N=C/C(F)(F)F,234

C4H6N2O3 (±0.8 kJ/mol):

isomer,enthalpy above the lowest of these (kJ/mol)
NC(=O)C/C=C/[N+](=O)[O-],2
NC(=O)C/C=C\[N+](=O)[O-],0